Calculated conformers (isolated molecules, atoms numbered as in the SMILES, hydrogens last, ±0.1 kcal/mol)

O=C(N[C@H]1CCc2ccccc2C1)C1CCCCC1:

conformer: shape, ΔE (kcal/mol)
- 1: O1-C2-N3-C4 2°; C2-N3-C4-C5 77°; O1-C2-C14-C15 57°; C2 on C14 equatorial, 0.00
- 2: O1-C2-N3-C4 -12°; C2-N3-C4-C5 168°; O1-C2-C14-C15 -42°; C2 on C14 equatorial, 0.25
- 3: O1-C2-N3-C4 -1°; C2-N3-C4-C5 161°; O1-C2-C14-C15 63°; C2 on C14 equatorial, 0.31
- 4: O1-C2-N3-C4 -5°; C2-N3-C4-C5 163°; O1-C2-C14-C15 -118°; C2 on C14 equatorial, 1.73
- 5: O1-C2-N3-C4 -6°; C2-N3-C4-C5 159°; O1-C2-C14-C15 114°; C2 on C14 axial, 1.81

O=C(N[C@H]1CCc2ccccc2OC1)c1cccc2ncnnc12:

- 1: O1-C2-N3-C4 -1°; C2-N3-C4-C5 156°; O1-C2-C15-C16 0°; hydrogen bond N3-H···N23 1.92 Å, 0.00
- 2: O1-C2-N3-C4 -2°; C2-N3-C4-C5 160°; O1-C2-C15-C16 -2°; hydrogen bond N3-H···N23 1.94 Å, 0.84
- 3: O1-C2-N3-C4 -3°; C2-N3-C4-C5 -65°; O1-C2-C15-C16 -2°; hydrogen bond N3-H···N23 1.92 Å, 1.49
- 4: O1-C2-N3-C4 -1°; C2-N3-C4-C5 159°; O1-C2-C15-C16 -2°; hydrogen bond N3-H···N23 1.92 Å, 1.69
- 5: O1-C2-N3-C4 -1°; C2-N3-C4-C5 155°; O1-C2-C15-C16 -3°; hydrogen bond N3-H···N23 1.92 Å, 1.72

O=C(N[C@H]1CCc2ccncc2CC1)[C@H]1CC[C@H](C(F)F)SC1:

- 1: O1-C2-N3-C4 2°; C2-N3-C4-C5 78°; O1-C2-C15-C16 -178°; C17-C18-C19-F20 -54°; C2 on C15 equatorial; C19 on C18 equatorial, 0.00
- 2: O1-C2-N3-C4 -4°; C2-N3-C4-C5 153°; O1-C2-C15-C16 -61°; C17-C18-C19-F20 178°; C2 on C15 equatorial; C19 on C18 equatorial, 0.00
- 3: O1-C2-N3-C4 4°; C2-N3-C4-C5 -66°; O1-C2-C15-C16 -68°; C17-C18-C19-F20 -55°; C2 on C15 equatorial; C19 on C18 equatorial, 0.88
- 4: O1-C2-N3-C4 -2°; C2-N3-C4-C5 163°; O1-C2-C15-C16 -49°; C17-C18-C19-F20 63°; C2 on C15 equatorial; C19 on C18 equatorial, 2.85
- 5: O1-C2-N3-C4 -2°; C2-N3-C4-C5 -63°; O1-C2-C15-C16 99°; C17-C18-C19-F20 60°; C2 on C15 equatorial; C19 on C18 equatorial, 3.22

O=C(N[C@H]1CCc2ccncc2CC1)[C@H]1CC[C@@H](C(F)F)SC1:

- 1: O1-C2-N3-C4 -4°; C2-N3-C4-C5 154°; O1-C2-C15-C16 -63°; C17-C18-C19-F20 -58°; C2 on C15 equatorial; C19 on C18 axial, 0.00
- 2: O1-C2-N3-C4 5°; C2-N3-C4-C5 77°; O1-C2-C15-C16 -61°; C17-C18-C19-F20 71°; C2 on C15 equatorial; C19 on C18 axial, 1.37
- 3: O1-C2-N3-C4 3°; C2-N3-C4-C5 -65°; O1-C2-C15-C16 -71°; C17-C18-C19-F20 -57°; C2 on C15 equatorial; C19 on C18 axial, 2.05
- 4: O1-C2-N3-C4 2°; C2-N3-C4-C5 -66°; O1-C2-C15-C16 -80°; C17-C18-C19-F20 -57°; C2 on C15 equatorial; C19 on C18 axial, 2.10
- 5: O1-C2-N3-C4 2°; C2-N3-C4-C5 73°; O1-C2-C15-C16 -72°; C17-C18-C19-F20 -49°; C2 on C15 equatorial; C19 on C18 axial, 3.24

O=C(N[C@H]1CCc2ccncc2CC1)[C@@H]1CC[C@@H](C(F)F)SC1:

- 1: O1-C2-N3-C4 3°; C2-N3-C4-C5 75°; O1-C2-C15-C16 48°; C17-C18-C19-F20 -177°; C2 on C15 equatorial; C19 on C18 equatorial, 0.00
- 2: O1-C2-N3-C4 -3°; C2-N3-C4-C5 155°; O1-C2-C15-C16 177°; C17-C18-C19-F20 -63°; C2 on C15 equatorial; C19 on C18 equatorial, 0.26
- 3: O1-C2-N3-C4 3°; C2-N3-C4-C5 74°; O1-C2-C15-C16 -92°; C17-C18-C19-F20 -60°; C2 on C15 equatorial; C19 on C18 equatorial, 0.96
- 4: O1-C2-N3-C4 2°; C2-N3-C4-C5 -65°; O1-C2-C15-C16 59°; C17-C18-C19-F20 55°; C2 on C15 equatorial; C19 on C18 equatorial, 0.97
- 5: O1-C2-N3-C4 -5°; C2-N3-C4-C5 153°; O1-C2-C15-C16 -113°; C17-C18-C19-F20 -54°, 2.04

O=C(N[C@H]1CCc2ccoc2C1)c1ccc2cnccc2c1:

- 1: O1-C2-N3-C4 4°; C2-N3-C4-C5 82°; O1-C2-C13-C14 -157°, 0.00
- 2: O1-C2-N3-C4 -10°; C2-N3-C4-C5 145°; O1-C2-C13-C14 -27°, 0.32
- 3: O1-C2-N3-C4 1°; C2-N3-C4-C5 82°; O1-C2-C13-C14 27°, 0.53
- 4: O1-C2-N3-C4 4°; C2-N3-C4-C5 76°; O1-C2-C13-C14 158°, 0.54
- 5: O1-C2-N3-C4 -9°; C2-N3-C4-C5 146°; O1-C2-C13-C14 156°, 0.62